**Geometry of C/C(=N\O)N(C)C, C4H10N2O, computed (gas phase, Å, at the energy minimum)**

Rotational constants (GHz): 4.383, 1.994, 1.458

17
C/C(=N\O)N(C)C
C 0.1797 -1.8432 -0.2235
C -0.4264 -0.4827 -0.0706
N -1.6453 -0.2713 0.2782
O -2.3330 -1.4980 0.4589
N 0.3525 0.6234 -0.3916
C -0.3071 1.9110 -0.2748
C 1.6949 0.6387 0.1668
H 0.9918 -1.8179 -0.9443
H -0.5830 -2.5376 -0.5614
H 0.5610 -2.2106 0.7291
H -3.2147 -1.1901 0.6735
H 0.3634 2.6717 -0.6697
H -0.5575 2.1557 0.7630
H -1.2279 1.9025 -0.8493
H 2.1796 -0.3226 0.0298
H 2.2821 1.3940 -0.3515
H 1.6898 0.8772 1.2375